**Enthalpies of homolysis (computed, gas phase, 298.15 K, from a machine-learned potential, ±0.5 kcal/mol)**

CSc1nc(-c2ccccc2)c[nH]1:

bond: radicals formed, enthalpy of homolysis (kcal/mol)
C-C: CSc1n[c]c[nH]1 + [c]1ccccc1, 125.1
C-H: CSc1nc(-c2ccccc2)[c][nH]1 + [H], 119.9
C-H: CSc1nc(-c2cc[c]cc2)c[nH]1 + [H], 112.9
C-H: CSc1nc(-c2c[c]ccc2)c[nH]1 + [H], 112.4
C-H: CSc1nc(-c2[c]cccc2)c[nH]1 + [H], 112.0
C-H: [CH2]Sc1nc(-c2ccccc2)c[nH]1 + [H], 95.6
C-S: C[S] + [c]1nc(-c2ccccc2)c[nH]1, 91.9
N-H: CSC1=NC(c2ccccc2)=C[N]1 + [H], 82.6
C-S: [CH3] + [S]c1nc(-c2ccccc2)c[nH]1, 63.3

CSc1nc(C#N)c[nH]1:

C-C: CSc1n[c]c[nH]1 + [C]#N, 138.6
C-H: CSc1nc(C#N)[c][nH]1 + [H], 121.7
C-H: [CH2]Sc1nc(C#N)c[nH]1 + [H], 96.3
C-S: C[S] + N#Cc1c[nH][c]n1, 93.0
N-H: CSC1=NC(C#N)=C[N]1 + [H], 88.0
C-S: [CH3] + N#Cc1c[nH]c([S])n1, 67.5

CSc1nc(C(C)(C)C)c[nH]1:

C-H: CSc1nc(C(C)(C)C)[c][nH]1 + [H], 120.1
C-C: CSc1n[c]c[nH]1 + C[C](C)C, 107.1
C-H: [CH2]C(C)(C)c1c[nH]c(SC)n1 + [H], 102.7
C-H: [CH2]Sc1nc(C(C)(C)C)c[nH]1 + [H], 95.4
C-S: C[S] + CC(C)(C)c1c[nH][c]n1, 91.4
N-H: CSC1=NC(C(C)(C)C)=C[N]1 + [H], 85.5
C-C: CSc1nc([C](C)C)c[nH]1 + [CH3], 77.0
C-S: [CH3] + CC(C)(C)c1c[nH]c([S])n1, 63.3

CSc1nc(C(C)C)c[nH]1:

C-H: CSc1nc(C(C)C)[c][nH]1 + [H], 120.1
C-C: CSc1n[c]c[nH]1 + C[CH]C, 107.9
C-H: [CH2]C(C)c1c[nH]c(SC)n1 + [H], 102.0
C-H: [CH2]Sc1nc(C(C)C)c[nH]1 + [H], 95.4
C-S: C[S] + CC(C)c1c[nH][c]n1, 91.4
C-H: CSc1nc([C](C)C)c[nH]1 + [H], 86.3
N-H: CSC1=NC(C(C)C)=C[N]1 + [H], 85.2
C-C: C[CH]c1c[nH]c(SC)n1 + [CH3], 77.6
C-S: [CH3] + CC(C)c1c[nH]c([S])n1, 63.3

CSc1nc(C(F)(F)F)c[nH]1:

C-H: CSc1nc(C(F)(F)F)[c][nH]1 + [H], 121.8
C-F: CSc1nc([C](F)F)c[nH]1 + [F], 121.6
C-C: CSc1n[c]c[nH]1 + F[C](F)F, 116.0
C-H: [CH2]Sc1nc(C(F)(F)F)c[nH]1 + [H], 96.2
C-S: C[S] + FC(F)(F)c1c[nH][c]n1, 92.9
N-H: CSC1=NC(C(F)(F)F)=C[N]1 + [H], 89.5
C-S: [CH3] + FC(F)(F)c1c[nH]c([S])n1, 67.1

CSc1nc(C(N)=O)c[nH]1:

C-H: CSc1nc(C(N)=O)[c][nH]1 + [H], 122.2
N-H: CSc1nc(C([NH])=O)c[nH]1 + [H], 115.0
C-C: CSc1n[c]c[nH]1 + N[C]=O, 110.6
C-N: CSc1nc([C]=O)c[nH]1 + [NH2], 102.4
C-H: [CH2]Sc1nc(C(N)=O)c[nH]1 + [H], 95.8
C-S: C[S] + NC(=O)c1c[nH][c]n1, 91.9
N-H: CSC1=NC(C(N)=O)=C[N]1 + [H], 88.0
C-S: [CH3] + NC(=O)c1c[nH]c([S])n1, 64.5

CSc1nc(CN)c[nH]1:

C-H: CSc1nc(CN)[c][nH]1 + [H], 120.4
C-C: CSc1n[c]c[nH]1 + [CH2]N, 102.3
N-H: CSc1nc(C[NH])c[nH]1 + [H], 100.2
C-H: [CH2]Sc1nc(CN)c[nH]1 + [H], 95.5
C-S: C[S] + NCc1c[nH][c]n1, 91.5
N-H: CSC1=NC(CN)=C[N]1 + [H], 85.5
C-H: CSc1nc([CH]N)c[nH]1 + [H], 81.7
C-N: [CH2]c1c[nH]c(SC)n1 + [NH2], 74.3
C-S: [CH3] + NCc1c[nH]c([S])n1, 63.3

CSc1nc(Cc2ccccc2)c[nH]1:

C-H: CSc1nc(Cc2ccccc2)[c][nH]1 + [H], 121.0
C-H: CSc1nc(Cc2cc[c]cc2)c[nH]1 + [H], 112.8
C-H: CSc1nc(Cc2[c]cccc2)c[nH]1 + [H], 112.7
C-H: CSc1nc(Cc2c[c]ccc2)c[nH]1 + [H], 112.5
C-C: CSc1n[c]c[nH]1 + [CH2]c1ccccc1, 97.7
C-H: [CH2]Sc1nc(Cc2ccccc2)c[nH]1 + [H], 95.4
C-C: [CH2]c1c[nH]c(SC)n1 + [c]1ccccc1, 91.6
C-S: C[S] + [c]1nc(Cc2ccccc2)c[nH]1, 91.5
N-H: CSC1=NC(Cc2ccccc2)=C[N]1 + [H], 85.4
C-H: CSc1nc([CH]c2ccccc2)c[nH]1 + [H], 80.8
C-S: [CH3] + [S]c1nc(Cc2ccccc2)c[nH]1, 63.2